Conformers, computed (gas phase, atoms numbered as in the SMILES, hydrogens last, ±0.004 eV)

**CON[C@H]1OCCCC[C@H]1NC(=O)N([C@H]1CCN1C=O)C(C)(C)C**

conformer	shape	relative energy (eV)
1	C1-O2-N3-C4 115°; O2-N3-C4-O5 74°; C9-C10-N11-C12 -70°; C10-N11-C12-O13 -15°; N11-C12-N14-C15 167°	0.000
2	C1-O2-N3-C4 155°; O2-N3-C4-O5 168°; C9-C10-N11-C12 -131°; C10-N11-C12-O13 7°; N11-C12-N14-C15 -36°; hydrogen bond N11-H···O2 2.17 Å	0.008
3	C1-O2-N3-C4 -118°; O2-N3-C4-O5 167°; C9-C10-N11-C12 -78°; C10-N11-C12-O13 1°; N11-C12-N14-C15 -42°; hydrogen bond N11-H···O2 1.97 Å	0.008
4	C1-O2-N3-C4 111°; O2-N3-C4-O5 -83°; C9-C10-N11-C12 -103°; C10-N11-C12-O13 171°; N11-C12-N14-C15 -100°; hydrogen bond N11-H···O2 2.18 Å	0.119
5	C1-O2-N3-C4 -112°; O2-N3-C4-O5 77°; C9-C10-N11-C12 -147°; C10-N11-C12-O13 -4°; N11-C12-N14-C15 37°; hydrogen bond N11-H···O20 1.95 Å	0.121

**CON[C@H]1OCCCC[C@H]1NC(=O)N([C@@H]1CCN1C=O)C(C)(C)C**

conformer	shape	relative energy (eV)
1	C1-O2-N3-C4 -120°; O2-N3-C4-O5 -56°; C9-C10-N11-C12 -79°; C10-N11-C12-O13 5°; N11-C12-N14-C15 -44°; hydrogen bond N11-H···O2 2.22 Å	0.000
2	C1-O2-N3-C4 -119°; O2-N3-C4-O5 78°; C9-C10-N11-C12 -144°; C10-N11-C12-O13 17°; N11-C12-N14-C15 -30°	0.040
3	C1-O2-N3-C4 127°; O2-N3-C4-O5 165°; C9-C10-N11-C12 -108°; C10-N11-C12-O13 3°; N11-C12-N14-C15 -131°	0.047
4	C1-O2-N3-C4 -112°; O2-N3-C4-O5 69°; C9-C10-N11-C12 -91°; C10-N11-C12-O13 -13°; N11-C12-N14-C15 17°	0.055
5	C1-O2-N3-C4 -96°; O2-N3-C4-O5 62°; C9-C10-N11-C12 -82°; C10-N11-C12-O13 -10°; N11-C12-N14-C15 22°	0.060

**CON[C@H]1OCCCC[C@@H]1NC(=O)N([C@H]1CCN1C=O)C(C)(C)C**

conformer	shape	relative energy (eV)
1	C1-O2-N3-C4 -131°; O2-N3-C4-O5 -61°; C9-C10-N11-C12 114°; C10-N11-C12-O13 -7°; N11-C12-N14-C15 -97°; hydrogen bond N11-H···O20 2.12 Å	0.000
2	C1-O2-N3-C4 -117°; O2-N3-C4-O5 80°; C9-C10-N11-C12 153°; C10-N11-C12-O13 -9°; N11-C12-N14-C15 -69°; hydrogen bond N3-H···O13 2.26 Å	0.074
3	C1-O2-N3-C4 79°; O2-N3-C4-O5 70°; C9-C10-N11-C12 164°; C10-N11-C12-O13 0°; N11-C12-N14-C15 -42°; hydrogen bond N3-H···O13 2.08 Å	0.164
4	C1-O2-N3-C4 126°; O2-N3-C4-O5 70°; C9-C10-N11-C12 81°; C10-N11-C12-O13 -6°; N11-C12-N14-C15 -156°	0.255
5	C1-O2-N3-C4 115°; O2-N3-C4-O5 73°; C9-C10-N11-C12 -62°; C10-N11-C12-O13 10°; N11-C12-N14-C15 -14°	0.286

**C1NC[C@H]2CC[C@@H]2S1**

conformer	shape	relative energy (eV)
1	C5 on C4 equatorial; C6 on C7 equatorial	0.000
2	differs in other angles	0.136
3	differs in other angles	0.253

**O=CC1(Cc2cc(C(=O)Oc3cn[nH]n3)ccn2)CCSCC1**

conformer	shape	relative energy (eV)
1	O1-C2-C3-C4 -106°; C2-C3-C4-C5 -175°; C3-C4-C5-C6 -92°; C6-C7-C8-O9 0°; C7-C8-O10-C11 179°; C2 on C3 axial; C4 on C3 equatorial	0.000
2	O1-C2-C3-C4 105°; C2-C3-C4-C5 174°; C3-C4-C5-C6 90°; C6-C7-C8-O9 -2°; C7-C8-O10-C11 180°; C2 on C3 axial; C4 on C3 equatorial	0.001
3	O1-C2-C3-C4 -107°; C2-C3-C4-C5 -174°; C3-C4-C5-C6 93°; C6-C7-C8-O9 179°; C7-C8-O10-C11 -180°; C2 on C3 axial; C4 on C3 equatorial	0.015
4	O1-C2-C3-C4 -121°; C2-C3-C4-C5 68°; C3-C4-C5-C6 -85°; C6-C7-C8-O9 177°; C7-C8-O10-C11 179°; C2 on C3 equatorial; C4 on C3 axial	0.022
5	O1-C2-C3-C4 93°; C2-C3-C4-C5 59°; C3-C4-C5-C6 -90°; C6-C7-C8-O9 1°; C7-C8-O10-C11 -180°; C2 on C3 axial; C4 on C3 equatorial	0.025

**CP(C)[C@H]1CC[C@H](NCC2(N)CCCC2)C[C@H]1B(O)O**

conformer	shape	relative energy (eV)
1	C1-P2-C4-C5 166°; C6-C7-N8-C9 60°; C7-N8-C9-C10 159°; N8-C9-C10-N11 54°; C9-C10-N11-H36 -76°; P2 on C4 equatorial; N8 on C7 equatorial; B18 on C17 axial	0.000
2	C1-P2-C4-C5 166°; C6-C7-N8-C9 157°; C7-N8-C9-C10 158°; N8-C9-C10-N11 176°; C9-C10-N11-H36 -58°; P2 on C4 equatorial; N8 on C7 equatorial; B18 on C17 axial	0.122
3	C1-P2-C4-C5 70°; C6-C7-N8-C9 81°; C7-N8-C9-C10 -170°; N8-C9-C10-N11 63°; C9-C10-N11-H36 -170°; P2 on C4 equatorial; N8 on C7 equatorial; B18 on C17 axial	0.215
4	C1-P2-C4-C5 -173°; C6-C7-N8-C9 177°; C7-N8-C9-C10 -159°; N8-C9-C10-N11 -56°; C9-C10-N11-H36 -57°; P2 on C4 equatorial; N8 on C7 equatorial; B18 on C17 axial	0.274
5	C1-P2-C4-C5 -174°; C6-C7-N8-C9 175°; C7-N8-C9-C10 -159°; N8-C9-C10-N11 -57°; C9-C10-N11-H36 -57°; P2 on C4 equatorial; N8 on C7 equatorial; B18 on C17 axial	0.351